**Geometry (computed, isolated molecules, Å, at the energy minimum)**

C=C[C@@H](OC(=O)CCO)C1CC1, C9H14O3

26
C9H14O3
H 0.4622 0.4477 -2.9562
C -2.7025 -0.0018 2.2019
H 1.3026 2.0467 3.2650
O -0.6813 0.3821 -0.5468
H -3.6769 0.2996 2.5573
H 0.2302 2.4060 1.0402
H -2.3813 1.7194 1.0386
C 1.8551 0.9417 1.4104
O 1.8520 -1.8229 -3.1454
H 2.6148 1.6605 1.1456
C 0.0082 -0.5773 -1.1707
H -0.3585 -0.5987 1.2505
C 1.0756 1.1735 2.6738
C -1.9924 0.7670 1.3802
C -0.6242 0.4005 0.9074
C 0.4686 -1.6627 -3.3781
O 0.6401 -1.4417 -0.6054
C 0.4209 1.3839 1.3396
H 0.3461 -1.5426 -4.4524
H 0.7710 0.3065 3.2415
H -2.3209 -0.9556 2.5420
C -0.0945 -0.4452 -2.6663
H -1.1384 -0.2744 -2.9310
H 2.0650 -0.0792 1.1303
H -0.0833 -2.5558 -3.0724
H 1.9420 -1.9774 -2.1996

Rotational constants (GHz): 1.518, 0.518, 0.429

C=C[C@@H](OC(=O)CCOC)C(=C)C, C10H16O3

29
C10H16O3
H -0.6094 -0.9961 -1.9892
C -0.5394 -0.2816 2.6018
C -0.8216 0.8084 3.3156
C -1.0085 -0.0191 -1.7268
C -1.2807 -1.5760 2.7427
O 0.0661 -0.5743 0.2899
H -0.6065 -2.3799 3.0399
C -0.3813 0.4627 -0.4432
H -2.0725 -1.4900 3.4833
H 1.9699 1.8591 -4.3159
O -0.3172 1.6140 -0.1018
H 0.9959 0.7594 1.5566
C -0.7910 0.9670 -2.8476
H 0.3465 1.8268 -5.0375
H -0.2794 1.7313 3.1635
H -1.0788 1.9708 -2.5198
H -1.6074 0.8030 4.0587
C 0.5846 -0.2490 1.5943
H 2.0955 -1.0953 2.9138
H 1.6852 -2.3542 0.1485
H -2.0777 -0.1328 -1.5359
C 0.9083 1.9454 -4.1056
H 2.8947 -2.8630 1.4558
H 0.7002 2.9366 -3.6931
H -1.7229 -1.8696 1.7903
C 2.1026 -2.2039 1.1327
H -1.4000 0.6952 -3.7172
O 0.5779 0.9355 -3.1812
C 1.6666 -1.2305 1.9276

Rotational constants (GHz): 1.380, 0.396, 0.356

C=C[C@@H](OC(=O)CCc1ccccc1)C1CC1, C15H18O2

35
C15H18O2
H 1.9094 -0.0746 -0.5288
C -2.5024 0.1136 0.3297
H 1.4759 -2.0254 3.4999
C -1.3567 -0.7862 0.7144
H 1.2413 -0.6535 -3.5011
H -2.2848 1.1327 0.6419
H 0.8578 -1.6853 1.0767
H -3.3870 -0.2335 0.8659
C -0.4256 -1.2862 3.9827
C 2.4211 0.3825 0.3061
H -1.2872 -0.7095 3.6786
C 1.9114 0.0629 1.6784
H -0.0740 3.3916 -3.0124
O -1.2696 -1.9433 0.3878
O -0.4377 -0.1321 1.4424
C 0.6177 -1.4487 3.1746
C -1.5525 0.5171 -1.9630
C -0.6070 -0.3875 -2.4466
C -0.2177 2.3319 -2.8530
H -0.7561 -1.4462 -2.2810
H 3.2588 -1.5586 0.9865
C -1.3433 1.8804 -2.1743
C 0.5203 0.0609 -3.1281
H 2.7803 1.3832 0.1242
H -2.0723 2.5929 -1.8081
H -0.4379 -1.7284 4.9676
C 3.2251 -0.5035 1.2165
C 0.7189 1.4215 -3.3319
H 1.5935 1.7703 -3.8626
H -2.9722 -0.9939 -1.4455
C 0.7453 -0.8729 1.7978
H 4.1280 -0.1049 1.6519
C -2.7464 0.0382 -1.1814
H -3.6190 0.6447 -1.4248
H 1.9446 0.8503 2.4187

Rotational constants (GHz): 0.689, 0.352, 0.268